Reaction energies, calculated (isolated molecules, 298.15 K, ±3 kJ/mol):

reaction	type	ΔH (kJ/mol)	Gibbs energy of reaction (kJ/mol)
CCC=CC(=O)OCOC(F)(F)F + C → C=CC(=O)OCOC(F)(F)F + CCC	exchange of groups with methane	26.6	19.6
CCC=CC(=O)OCOC(F)(F)F + O → CCCC(O)C(=O)OCOC(F)(F)F	addition of water to the C=C bond	-29.1	19.5
CCC=CC(=O)OCOC(F)(F)F + Br → CCCC(Br)C(=O)OCOC(F)(F)F	addition of hydrogen bromide to the C=C bond	-42.7	3.9
CCC=CC(=O)OCOC(F)(F)F + BrBr → CCC(Br)C(Br)C(=O)OCOC(F)(F)F	addition of bromine to the C=C bond	-94.3	-42.3
CCC=CC(=O)OCOC(F)(F)F + [H][H] → CCCCC(=O)OCOC(F)(F)F	hydrogenation of the C=C bond	-106.9	-69.5
CCC=CC(=O)OCOC(F)(F)F + O → CCC=CC(=O)O + OCOC(F)(F)F	hydrolysis of the C(=O)-O bond	-0.2	-7.1
CCC=CC(=O)OCOC(F)(F)F + ClCl → O=C(C=CCCCl)OCOC(F)(F)F + Cl	chlorination of a saturated carbon	-110.5	-109.0
CCC=CC(=O)OCOC(F)(F)F + Br → CCC(Br)CC(=O)OCOC(F)(F)F	addition of hydrogen bromide to the C=C bond	-63.0	-15.0
CCC=CC(=O)OCSC + [H][H] → CCCCC(=O)OCSC	hydrogenation of the C=C bond	-113.5	-77.6
CCC=CC(=O)OCSC + Cl → CCCC(Cl)C(=O)OCSC	addition of hydrogen chloride to the C=C bond	-40.0	4.3
CCC=CC(=O)OCSC + O → CCC(O)CC(=O)OCSC	addition of water to the C=C bond	-45.1	2.0
CCC=CC(=O)OCSC + Br → CCCC(Br)C(=O)OCSC	addition of hydrogen bromide to the C=C bond	-51.6	-6.8
CCC=CC(=O)OCSC + C → C=CC(=O)OCSC + CCC	exchange of groups with methane	28.7	20.0
CCC=CC(=O)OCSC + ClCl → CCC=CC(=O)OCSCCl + Cl	chlorination of a saturated carbon	-112.2	-108.5
CCC=CC(=O)OCSC + OO → CCC=CC(=O)OCS(C)=O + O	oxidation of the sulfur atom with hydrogen peroxide	-205.7	-199.7
CCC=CC(=O)OCSC + Cl → CCC(Cl)CC(=O)OCSC	addition of hydrogen chloride to the C=C bond	-53.0	-8.6
CCC=CC(=O)OCc1ccco1 + Cl → CCCC(Cl)C(=O)OCc1ccco1	addition of hydrogen chloride to the C=C bond	-41.8	3.8
CCC=CC(=O)OCc1ccco1 + O[N+](=O)[O-] → CCC=CC(=O)OCc1ccc([N+](=O)[O-])o1 + O	nitration of the aromatic ring with nitric acid	-106.6	-100.2
CCC=CC(=O)OCc1ccco1 + [H][H] → CCCCC(=O)OCc1ccco1	hydrogenation of the C=C bond	-114.8	-78.1
CCC=CC(=O)OCc1ccco1 + C → CCC=CC(=O)OC + Cc1ccco1	exchange of groups with methane	11.7	-0.6
CCC=CC(=O)OCc1ccco1 + O → CCC(O)CC(=O)OCc1ccco1	addition of water to the C=C bond	-48.0	0.7
CCC=CC(=O)OCc1ccco1 + C=CC=C → CCC1CC=CCC1C(=O)OCc1ccco1	Diels-Alder reaction with 1,3-butadiene	-157.1	-91.9
CCC=CC(=O)OCc1ccco1 + C → C=CC(=O)OCc1ccco1 + CCC	exchange of groups with methane	26.1	18.2
CCC=CC(=O)OCc1ccco1 + ClCl → CC(Cl)C=CC(=O)OCc1ccco1 + Cl	chlorination of a saturated carbon	-122.6	-118.9
CCCOC(=O)C=CCN + Br → CCCOC(=O)CC(Br)CN	addition of hydrogen bromide to the C=C bond	-70.3	-21.0
CCCOC(=O)C=CCN + [H][H] → CCCOC(=O)CCCN	hydrogenation of the C=C bond	-118.2	-78.8
CCCOC(=O)C=CCN + O → CCCOC(=O)C(O)CCN	addition of water to the C=C bond	-39.8	8.1
CCCOC(=O)C=CCN + Cl → CCCOC(=O)CC(Cl)CN	addition of hydrogen chloride to the C=C bond	-61.9	-13.2
CCCOC(=O)C=CCN + ClCl → CCC(Cl)OC(=O)C=CCN + Cl	chlorination of a saturated carbon	-123.1	-119.8
CCCOC(=O)C=CCN + C → C=CCN + CCCOC(C)=O	exchange of groups with methane	23.6	12.5
CCCOC(=O)C=CCN + Br → CCCOC(=O)C(Br)CCN	addition of hydrogen bromide to the C=C bond	-52.9	-4.3
CCCOC(=O)C=CCN + C=CC=C → CCCOC(=O)C1CC=CCC1CN	Diels-Alder reaction with 1,3-butadiene	-162.7	-97.6
CCCOC(=O)C=Cc1ccc(N)cc1 + ClCl → CCC(Cl)OC(=O)C=Cc1ccc(N)cc1 + Cl	chlorination of a saturated carbon	-131.1	-126.9
CCCOC(=O)C=Cc1ccc(N)cc1 + C=CC=C → CCCOC(=O)C1CC=CCC1c1ccc(N)cc1	Diels-Alder reaction with 1,3-butadiene	-151.0	-86.8
CCCOC(=O)C=Cc1ccc(N)cc1 + BrBr → CCCOC(=O)C(Br)C(Br)c1ccc(N)cc1	addition of bromine to the C=C bond	-88.3	-36.5
CCCOC(=O)C=Cc1ccc(N)cc1 + O[N+](=O)[O-] → CCCOC(=O)C=Cc1ccc(N)cc1[N+](=O)[O-] + O	nitration of the aromatic ring with nitric acid	-108.1	-100.2
CCCOC(=O)C=Cc1ccc(N)cc1 + ClCl → CC(Cl)COC(=O)C=Cc1ccc(N)cc1 + Cl	chlorination of a saturated carbon	-129.4	-124.0
CCCOC(=O)C=Cc1ccc(N)cc1 + Br → CCCOC(=O)CC(Br)c1ccc(N)cc1	addition of hydrogen bromide to the C=C bond	-56.1	-6.9
CCCOC(=O)C=Cc1ccc(N)cc1 + C → C=CC(=O)OCCC + Cc1ccc(N)cc1	exchange of groups with methane	40.5	27.2
CCCOC(=O)C=Cc1ccc(N)cc1 + [H][H] → CCCOC(=O)CCc1ccc(N)cc1	hydrogenation of the C=C bond	-106.7	-66.5
CCOC(=O)C=CCOC + ClCl → CCOC(=O)C=CCOCCl + Cl	chlorination of a saturated carbon	-133.3	-129.0
CCOC(=O)C=CCOC + [H][H] → CCOC(=O)CCCOC	hydrogenation of the C=C bond	-121.6	-84.7
CCOC(=O)C=CCOC + BrBr → CCOC(=O)C(Br)C(Br)COC	addition of bromine to the C=C bond	-103.9	-53.5
CCOC(=O)C=CCOC + Cl → CCOC(=O)C(Cl)CCOC	addition of hydrogen chloride to the C=C bond	-48.4	-2.9
CCOC(=O)C=CCOC + C → CC + COCC=CC(=O)OC	exchange of groups with methane	22.6	17.7
CCOC(=O)C=CCOC + O → CCO + COCC=CC(=O)O	hydrolysis of the C(=O)-O bond	19.3	12.9
CCOC(=O)C=CCOC + C=CC=C → CCOC(=O)C1CC=CCC1COC	Diels-Alder reaction with 1,3-butadiene	-163.5	-99.6
CCOC(=O)C=CCOC + ClCl → COCC=CC(=O)OCCCl + Cl	chlorination of a saturated carbon	-113.5	-110.0
CN(C)C=CC(=O)OCC=O + Cl → CN(C)C(Cl)CC(=O)OCC=O	addition of hydrogen chloride to the C=C bond	-35.9	11.9
CN(C)C=CC(=O)OCC=O + CN → CN=CCOC(=O)C=CN(C)C + O	imine formation with methylamine	-17.2	-11.2
CN(C)C=CC(=O)OCC=O + C → C=O + CCOC(=O)C=CN(C)C	exchange of groups with methane	34.9	29.1
CN(C)C=CC(=O)OCC=O + C=CC=C → CN(C)C1CC=CCC1C(=O)OCC=O	Diels-Alder reaction with 1,3-butadiene	-117.2	-51.0
CN(C)C=CC(=O)OCC=O + O → CN(C)CC(O)C(=O)OCC=O	addition of water to the C=C bond	6.9	58.2
CN(C)C=CC(=O)OCC=O + ClCl → CN(C=CC(=O)OCC=O)CCl + Cl	chlorination of a saturated carbon	-125.5	-120.5
CN(C)C=CC(=O)OCC=O + [H][H] → CN(C)C=CC(=O)OCCO	hydrogenation of the C=O bond	-85.1	-46.7
CN(C)C=CC(=O)OCC=O + Cl → CN(C)CC(Cl)C(=O)OCC=O	addition of hydrogen chloride to the C=C bond	2.5	49.3
CN(C)COC(=O)C=CC(=O)O + ClCl → CN(C)C(Cl)OC(=O)C=CC(=O)O + Cl	chlorination of a saturated carbon	-131.1	-127.1
CN(C)COC(=O)C=CC(=O)O + ClCl → CN(CCl)COC(=O)C=CC(=O)O + Cl	chlorination of a saturated carbon	-131.0	-127.6
CN(C)COC(=O)C=CC(=O)O + CN → CNC(=O)C=CC(=O)OCN(C)C + O	condensation of the acid with methylamine	-33.6	-30.4
CN(C)COC(=O)C=CC(=O)O + [H][H] → CN(C)COC(=O)CCC(=O)O	hydrogenation of the C=C bond	-128.3	-90.5
CN(C)COC(=O)C=CC(=O)O + C → CC=CC(=O)O + CN(C)COC=O	exchange of groups with methane	28.0	18.4
CN(C)COC(=O)C=CC(=O)O + Br → CN(C)COC(=O)CC(Br)C(=O)O	addition of hydrogen bromide to the C=C bond	-56.3	-7.8
CN(C)COC(=O)C=CC(=O)O → C=CC(=O)OCN(C)C + O=C=O	loss of carbon dioxide	-26.6	-70.2
CN(C)COC(=O)C=CC(=O)O + BrBr → CN(C)COC(=O)C(Br)C(Br)C(=O)O	addition of bromine to the C=C bond	-74.8	-24.6